Computed deprotonation enthalpies of CN(C)N1CCC(C(N)=O)CC1=O (isolated molecules, 298.15 K, ±2 kJ/mol):

ion formed: atom, deprotonation enthalpy (kJ/mol)
CN(C)N1CCC(C([NH-])=O)CC1=O: N, 1467.8
CN(C)N1CCC(C(N)=O)[CH-]C1=O: C, 1508.2
CN(C)N1CC[C-](C(N)=O)CC1=O: C, 1535.3